Electron affinities of radicals (calculated, isolated molecules, 298.15 K, ±0.5 kcal/mol):

{"radical": "CCC=NC(=O)[CH]O", "anion": "CCC=NC(=O)[CH-]O", "electron_affinity_kcal_per_mol": 38.8}
{"radical": "CCC=NC(=O)C[O]", "anion": "CCC=NC(=O)C[O-]", "electron_affinity_kcal_per_mol": 59.0}
{"radical": "CCC=NC(=O)[CH]SC", "anion": "CCC=NC(=O)[CH-]SC", "electron_affinity_kcal_per_mol": 45.9}
{"radical": "CC[CH]C(=O)N=C[Si](C)(C)C", "anion": "CC[CH-]C(=O)N=C[Si](C)(C)C", "electron_affinity_kcal_per_mol": 47.8}
{"radical": "CN(C)C=NC(=O)[CH]C(F)(F)F", "anion": "CN(C)C=NC(=O)[CH-]C(F)(F)F", "electron_affinity_kcal_per_mol": 58.3}
{"radical": "CN(C)[CH]C(=O)N=Cc1ccc(N)cc1", "anion": "CN(C)[CH-]C(=O)N=Cc1ccc(N)cc1", "electron_affinity_kcal_per_mol": 32.1}
{"radical": "CN(C)CC(=O)N=Cc1ccc([NH])cc1", "anion": "CN(C)CC(=O)N=Cc1ccc([NH-])cc1", "electron_affinity_kcal_per_mol": 64.5}
{"radical": "COC(=O)C=NC(=O)[CH][SiH3]", "anion": "COC(=O)C=NC(=O)[CH-][SiH3]", "electron_affinity_kcal_per_mol": 66.4}